## Electron affinities of radicals (computed, isolated molecules, 298.15 K, machine-learned potential, ±2 kJ/mol)

radical: anion; electron affinity (kJ/mol)
- [CH2]C(=O)CNC(=O)C(N)C=O: [CH2-]C(=O)CNC(=O)C(N)C=O; 231.3
- CC(=O)[CH]NC(=O)C(N)C=O: CC(=O)[CH-]NC(=O)C(N)C=O; 189.0
- CC(=O)C[N]C(=O)C(N)C=O: CC(=O)C[N-]C(=O)C(N)C=O; 362.0
- CC(=O)CNC(=O)[C](N)C=O: CC(=O)CNC(=O)[C-](N)C=O; 204.2
- CC(=O)CNC(=O)C([NH])C=O: CC(=O)CNC(=O)C([NH-])C=O; 219.0